# Calculated deprotonation enthalpies (isolated molecules, 298.15 K, ±0.02 eV)

## N#CCNC(=S)NO

| ion formed | atom | deprotonation enthalpy (eV) |
| --- | --- | --- |
| N#CCNC(=S)[N-]O | N | 14.025 |
| N#CC[N-]C(=S)NO | N | 14.170 |
| N#CCNC(=S)N[O-] | O | 14.323 |
| N#C[CH-]NC(=S)NO | C | 14.991 |

## N#CCNC(=S)NOC(F)(F)F

| ion formed | atom | deprotonation enthalpy (eV) |
| --- | --- | --- |
| N#CCNC(=S)[N-]OC(F)(F)F | N | 13.820 |
| N#CC[N-]C(=S)NOC(F)(F)F | N | 13.934 |
| N#C[CH-]NC(=S)NOC(F)(F)F | C | 14.922 |

## N#CCNC(=S)Nc1ccc(C#N)cc1

| ion formed | atom | deprotonation enthalpy (eV) |
| --- | --- | --- |
| N#CC[N-]C(=S)Nc1ccc(C#N)cc1 | N | 13.683 |
| N#CCNC(=S)[N-]c1ccc(C#N)cc1 | N | 13.834 |
| N#C[CH-]NC(=S)Nc1ccc(C#N)cc1 | C | 14.579 |